## Conformers (calculated, isolated molecules, atoms numbered as in the SMILES, hydrogens last, ±0.1 kcal/mol)

### O=C(O)[C@@H]1CCC[C@@H]2O[C@@H]3CCC[C@@H]3[C@H]2CC1

{"conformer": "1", "shape": "O1-C2-O3-H18 -1°; O1-C2-C4-C5 103°", "delta_e_kcal_per_mol": 0.00}
{"conformer": "2", "shape": "O1-C2-O3-H18 0°; O1-C2-C4-C5 -2°", "delta_e_kcal_per_mol": 0.90}
{"conformer": "3", "shape": "O1-C2-O3-H18 -1°; O1-C2-C4-C5 101°", "delta_e_kcal_per_mol": 1.39}
{"conformer": "4", "shape": "O1-C2-O3-H18 0°; O1-C2-C4-C5 -119°", "delta_e_kcal_per_mol": 2.52}
{"conformer": "5", "shape": "O1-C2-O3-H18 -1°; O1-C2-C4-C5 109°", "delta_e_kcal_per_mol": 2.78}

### O=C(O)[C@@H]1CCC[C@@H]2O[C@@H]3CCC[C@H]3[C@@H]2CC1

{"conformer": "1", "shape": "O1-C2-O3-H18 1°; O1-C2-C4-C5 22°", "delta_e_kcal_per_mol": 0.00}
{"conformer": "2", "shape": "O1-C2-O3-H18 0°; O1-C2-C4-C5 -127°", "delta_e_kcal_per_mol": 0.82}
{"conformer": "3", "shape": "O1-C2-O3-H18 -1°; O1-C2-C4-C5 121°", "delta_e_kcal_per_mol": 2.06}

### O=C(O)[C@@H]1CCC[C@@H]2SCCCC[C@@]2(Br)[C@@H]1OC(F)(F)F

{"conformer": "1", "shape": "O1-C2-O3-H22 0°; O1-C2-C4-C5 143°; C14-C16-O17-C18 140°; C16-O17-C18-F19 -173°", "delta_e_kcal_per_mol": 0.00}
{"conformer": "2", "shape": "O1-C2-O3-H22 -1°; O1-C2-C4-C5 166°; C14-C16-O17-C18 139°; C16-O17-C18-F19 -59°", "delta_e_kcal_per_mol": 0.24}
{"conformer": "3", "shape": "O1-C2-O3-H22 2°; O1-C2-C4-C5 -6°; C14-C16-O17-C18 135°; C16-O17-C18-F19 59°", "delta_e_kcal_per_mol": 0.25}
{"conformer": "4", "shape": "O1-C2-O3-H22 173°; O1-C2-C4-C5 -3°; C14-C16-O17-C18 128°; C16-O17-C18-F19 58°; hydrogen bond O3-H···O17 1.96 Å", "delta_e_kcal_per_mol": 0.75}
{"conformer": "5", "shape": "O1-C2-O3-H22 -176°; O1-C2-C4-C5 -105°; C14-C16-O17-C18 129°; C16-O17-C18-F19 -68°", "delta_e_kcal_per_mol": 1.08}